**Tautomeric equilibria, calculated (isolated molecules, 298.15 K, ±0.4 kcal/mol)**

| tautomer A | tautomer B | ΔH (A to B) (kcal/mol) | ΔG (A to B) (kcal/mol) | B at equilibrium (%) |
| --- | --- | --- | --- | --- |
| NCNC(=O)OCC=O | NCN=C(O)OCC=O | 17.8 | 18.6 | <1 |
| NCNC(=O)OCC=O | NCN=C(O)OC=CO | 23.2 | 24.6 | <1 |
| NCNC(=O)OCC=O | NCNC(=O)OC=CO | 7.1 | 6.7 | <1 |
| CC(=O)NCNCBr | CC(O)=NCNCBr | 14.5 | 15.3 | <1 |
| CC(=O)NCNCBr | C=C(O)NCNCBr | 26.3 | 26.8 | <1 |
| O=Cc1nnc(O)s1 | O=C1N=NC(=CO)S1 | 10.0 | 10.1 | <1 |
| O=Cc1nnc(O)s1 | O=Cc1n[nH]c(=O)s1 | -11.6 | -11.7 | >99 |
| O=Cc1nnc(O)s1 | O=CC1N=NC(=O)S1 | 14.0 | 13.2 | <1 |
| O=C1CCC(O)CC1S | OC1CCC(O)C(=S)C1 | 8.1 | 8.6 | <1 |
| O=C1CCC(O)CC1S | OC1=CCC(O)CC1S | 8.4 | 8.9 | <1 |
| O=C1CCC(O)CC1S | OC1C=C(S)C(O)CC1 | 12.4 | 12.3 | <1 |
| O=C1CCC(O)CC1S | OC1=C(S)CC(O)CC1 | 4.4 | 4.7 | <1 |